Proton affinities (computed, gas phase, 298.15 K, machine-learned potential, ±2 kJ/mol)

C=CCOc1cccc(OC(C)=O)c1

ion formed: atom; proton affinity (kJ/mol)
C=CCOc1cccc(OC(C)=[OH+])c1: O; 851.0
C=CC[OH+]c1cccc(OC(C)=O)c1: O; 812.3
C=CCOc1cccc([OH+]C(C)=O)c1: O; 770.8

C=CCOc1cccc(S(C)(=O)=O)c1

C=CCOc1cccc(S(C)(=O)=[OH+])c1: O; 837.6
C=CC[OH+]c1cccc(S(C)(=O)=O)c1: O; 777.0

C=CCOc1cccc(S)c1

C=CCOc1cccc([SH2+])c1: S; 804.2
C=CC[OH+]c1cccc(S)c1: O; 803.9

C=CCOc1cccc([N+](=O)[O-])c1

C=CC[OH+]c1cccc([N+](=O)[O-])c1: O; 767.0

C=Cc1cccc(OCC#N)c1

C=Cc1cccc(OCC#[NH+])c1: N; 776.4
C=Cc1cccc([OH+]CC#N)c1: O; 739.2

C=Cc1cccc(OCC(C)=O)c1

C=Cc1cccc([OH+]CC(C)=O)c1: O; 826.2

C=Cc1cccc(OCC(C)C)c1

C=Cc1cccc([OH+]CC(C)C)c1: O; 813.9

C=Cc1cccc(OCC(F)(F)F)c1

C=Cc1cccc([OH+]CC(F)(F)F)c1: O; 750.3